Reaction enthalpies from bond strengths, calculated (isolated molecules, 298.15 K, bond dissociation enthalpies in kJ/mol, machine-learned potential, ±2 kJ/mol)

COCC(=O)C=CCF + Cl (hydrogen chloride) -> COCC(=O)C=CCl + CF (fluoromethane): ΔH 41 kJ/mol
  broken: C-C in COCC(=O)C=CCF 430, Cl-H in Cl (hydrogen chloride) 431
  formed: C-Cl in COCC(=O)C=CCl 397, C-H in CF (fluoromethane) 423